## Heats of reaction, calculated (gas phase, 298.15 K, ±1.7 to 4 kJ/mol)

reaction: ΔH (kJ/mol), ΔG (kJ/mol)
O=C(O)c1cccc(C(=O)CCO)c1Cl + hydrogen chloride (Cl) = O=C(O)c1cccc(C(=O)CCO)c1 + chlorine (ClCl): 75.0, 72.2
O=C(O)c1cccc(C(CCO)=NO)c1 + water (O) = O=C(O)c1cccc(C(=O)CCO)c1 + hydroxylamine (NO): 34.0, 26.8
C[Si](C)(C)c1cc([N+](=O)[O-])c(-c2ccccc2)[nH]1 + water (O) = C[Si](C)(C)c1ccc(-c2ccccc2)[nH]1 + nitric acid (O[N+](=O)[O-]): 122.9, 115.6
C[Si](C)(C)c1ccc(-c2cccc(Cl)c2)[nH]1 + hydrogen chloride (Cl) = C[Si](C)(C)c1ccc(-c2ccccc2)[nH]1 + chlorine (ClCl): 123.6, 120.0
N#CCCN = N#CCC=N + hydrogen ([H][H]): 105.9, 69.9
N=CCC(N)=O = N#CCC=N + water (O): 85.3, 38.2
CCCCl + O=CN=CS = O=C(CCCl)N=CS + methane (C): -40.4, -30.5
CCC(=O)N=CS + chloromethane (CCl) = O=C(CCCl)N=CS + methane (C): -14.8, -6.6
COC(=O)CCC(C(=O)O)C(Cl)C=O + hydrogen chloride (Cl) = COC(=O)CCC(CC=O)C(=O)O + chlorine (ClCl): 108.2, 101.2
COC(=O)CCC(CC(O)O)C(=O)O = COC(=O)CCC(CC=O)C(=O)O + water (O): 28.7, -21.3
O=CC(Cl)OC(F)(F)F + hydrogen ([H][H]) = OCC(Cl)OC(F)(F)F: -102.7, -64.4
ethanol (CCO) + FC(F)(F)OCCl = OCC(Cl)OC(F)(F)F + methane (C): -33.4, -22.7
CC(Cl)CN(C)[N+](=O)[O-] + hydrogen chloride (Cl) = CCCN(C)[N+](=O)[O-] + chlorine (ClCl): 130.3, 126.9
ethane (CC) + CCN(C)[N+](=O)[O-] = CCCN(C)[N+](=O)[O-] + methane (C): -11.5, -8.7
CCC1CCC(N(C)CCl)C1 + hydrogen chloride (Cl) = CCC1CCC(N(C)C)C1 + chlorine (ClCl): 146.1, 144.7
ethane (CC) + CC1CCC(N(C)C)C1 = CCC1CCC(N(C)C)C1 + methane (C): -10.9, -7.4
CC(=O)C(Cl)NC(=O)NCF + hydrogen chloride (Cl) = CC(=O)CNC(=O)NCF + chlorine (ClCl): 121.5, 117.9
CC(CNC(=O)NCF)=NO + water (O) = CC(=O)CNC(=O)NCF + hydroxylamine (NO): 41.6, 34.1
C#CCC(=O)CCC(O)(C#N)CCO = C#CCC(=O)CCC(=O)CCO + hydrogen cyanide (C#N): 36.4, -13.2
C#CCC(=O)C(Cl)CC(=O)CCO + hydrogen chloride (Cl) = C#CCC(=O)CCC(=O)CCO + chlorine (ClCl): 109.3, 106.0
CCCCC(=O)N(C)CSC = CSCN(C)C(=O)CC1CC1 + hydrogen ([H][H]): 151.4, 117.2
CSCN(C)C(=O)CC1(Cl)CC1 + hydrogen chloride (Cl) = CSCN(C)C(=O)CC1CC1 + chlorine (ClCl): 125.5, 120.8
CN(C)c1cc(Cl)ncc1-c1ccccc1 + hydrogen chloride (Cl) = CN(C)c1ccncc1-c1ccccc1 + chlorine (ClCl): 131.4, 129.3
CN(C)c1c(Cl)cncc1-c1ccccc1 + hydrogen chloride (Cl) = CN(C)c1ccncc1-c1ccccc1 + chlorine (ClCl): 103.1, 101.7